Calculated reaction enthalpies from bond strengths (gas phase, 298.15 K, bond dissociation enthalpies in kJ/mol, ±2 kJ/mol)

CN(C)c1ccncc1C=O + [H][H] → CN(C)c1ccncc1 + C=O: ΔH -4 kJ/mol
  broken: C-C in CN(C)c1ccncc1C=O 397, H-H in [H][H] 435
  formed: C-H in CN(C)c1ccncc1 468, C-H in C=O 368